**Conformers, calculated (isolated molecules, atoms numbered as in the SMILES, hydrogens last, from a machine-learned potential, ±0.004 eV)**

CN(C)C[C@@](N)(O)C#N:

conformer: shape | relative energy (eV)
1: C1-N2-C4-C5 -88°; N2-C4-C5-N6 -162°; C4-C5-N6-H18 69°; C4-C5-O7-H20 28°; hydrogen bond O7-H···N2 2.01 Å | 0.000
2: C1-N2-C4-C5 -145°; N2-C4-C5-N6 -79°; C4-C5-N6-H18 174°; C4-C5-O7-H20 -32°; hydrogen bond O7-H···N2 2.00 Å | 0.065
3: C1-N2-C4-C5 -91°; N2-C4-C5-N6 -160°; C4-C5-N6-H18 172°; C4-C5-O7-H20 31°; hydrogen bond O7-H···N2 2.05 Å | 0.097
4: C1-N2-C4-C5 -129°; N2-C4-C5-N6 -69°; C4-C5-N6-H18 63°; C4-C5-O7-H20 -47°; hydrogen bond O7-H···N2 2.22 Å | 0.112
5: C1-N2-C4-C5 -132°; N2-C4-C5-N6 58°; C4-C5-N6-H18 -63°; C4-C5-O7-H20 -171° | 0.152

CN(C)C[C@@](N)([SiH3])C#N:

1: C1-N2-C4-C5 -142°; N2-C4-C5-N6 57°; C4-C5-N6-H18 -171° | 0.000
2: C1-N2-C4-C5 -155°; N2-C4-C5-N6 -85°; C4-C5-N6-H18 177° | 0.024
3: C1-N2-C4-C5 -144°; N2-C4-C5-N6 51°; C4-C5-N6-H18 68° | 0.098
4: C1-N2-C4-C5 -79°; N2-C4-C5-N6 -156°; C4-C5-N6-H18 -61° | 0.106
5: C1-N2-C4-C5 -110°; N2-C4-C5-N6 -61°; C4-C5-N6-H18 180° | 0.125